# Calculated torsional profiles (gas phase, the rest relaxed at each angle, atoms numbered as in the SMILES, hydrogens last, ±0.4 kJ/mol)

## CP(C)CC=N

P2-C4-C5-N6 angle (degrees)	torsional energy (kJ/mol)
0	6.8
15	6.3
30	7.3
45	8.3
60	7.4
75	4.4
90	1.2
105	0.0
120	0.8
135	3.4
150	7.3
165	11.3
180	13.9
195	11.3
210	7.3
225	3.4
240	0.8
255	0.0
270	1.2
285	4.4
300	7.4
315	8.3
330	7.3
345	6.3

## CS(=O)(=O)Cc1cccc(C#N)c1

C1-S2-C5-C6 angle (degrees)	torsional energy (kJ/mol)
0	16.5
15	13.5
30	7.1
45	1.7
60	0.0
75	2.2
90	7.6
105	13.9
120	17.6
135	16.2
150	11.0
165	6.1
180	4.3
195	6.1
210	11.0
225	16.2
240	17.6
255	13.9
270	7.6
285	2.2
300	0.0
315	1.7
330	7.1
345	13.5